Computed enthalpies of isomers (gas phase, 298.15 K, ±0.012 eV)

**C16H21NO5S**

isomer	ΔH relative to the lowest isomer listed (eV)
CCO[C@H]1SCC[C@]1(C(=O)Oc1ccno1)C(=O)[C@H]1CC1(C)C	0.067
CCO[C@H]1SCC[C@@]1(C(=O)Oc1ccno1)C(=O)[C@@H]1CC1(C)C	0.029
CCO[C@H]1SCC[C@]1(C(=O)Oc1ccno1)C(=O)[C@@H]1CC1(C)C	0.000
CCO[C@H]1SCC[C@@]1(C(=O)Oc1ccno1)C(=O)[C@H]1CC1(C)C	0.051

**C14H19N3S**

isomer	ΔH relative to the lowest isomer listed (eV)
C=C[C@H](Cc1cnccn1)[C@H]1C[C@@H]2NCSC[C@H]12	0.000
C=C[C@H](Cc1cnccn1)[C@H]1C[C@H]2NCSC[C@@H]12	0.061
C=C[C@H](Cc1cnccn1)[C@H]1C[C@@H]2NCSC[C@@H]12	0.284
C=C[C@H](Cc1cnccn1)[C@H]1C[C@H]2NCSC[C@H]12	0.127

**C11H19N**

isomer	ΔH relative to the lowest isomer listed (eV)
C1CC[C@H]2[C@H](C1)CCN[C@@H]1C[C@H]21	0.000
C1CC[C@H]2[C@H](C1)CCN[C@@H]1C[C@@H]21	0.616
C1CC[C@H]2[C@H](C1)CCN[C@H]1C[C@@H]21	0.170
C1CC[C@H]2[C@@H](C1)CCN[C@H]1C[C@H]21	0.708

**C8H15N3O4S**

isomer	ΔH relative to the lowest isomer listed (eV)
NC[C@]1(C(N)=O)CO[C@H]2[C@@H](C1)[C@@H]2S(N)(=O)=O	0.000
NC[C@]1(C(N)=O)CO[C@H]2[C@H](C1)[C@H]2S(N)(=O)=O	1.514
NC[C@]1(C(N)=O)CO[C@H]2[C@H](C1)[C@@H]2S(N)(=O)=O	1.470
NC[C@]1(C(N)=O)CO[C@H]2[C@@H](C1)[C@H]2S(N)(=O)=O	0.056

**C18H27ClO3S**

isomer	ΔH relative to the lowest isomer listed (eV)
O=C(O[C@H]1[C@H]2S[C@H]2[C@@H](Cl)C[C@@H]1O)[C@H]1CCCC[C@H]2CCC[C@H]2C1	0.071
O=C(O[C@H]1[C@H]2S[C@H]2[C@H](Cl)C[C@H]1O)[C@@H]1CCCC[C@H]2CCC[C@@H]2C1	0.000
O=C(O[C@H]1[C@H]2S[C@H]2[C@H](Cl)C[C@@H]1O)[C@H]1CCCC[C@H]2CCC[C@H]2C1	0.062
O=C(O[C@H]1[C@H]2S[C@H]2[C@H](Cl)C[C@@H]1O)[C@@H]1CCCC[C@@H]2CCC[C@@H]2C1	0.019

**C9H12O3**

isomer	ΔH relative to the lowest isomer listed (eV)
C=C[C@H]1CC[C@H](CC(=O)O)C1=O	0.000
C=C[C@H]1CC[C@@H](CC(=O)O)C1=O	0.056

**C11H19N3O4S**

isomer	ΔH relative to the lowest isomer listed (eV)
NC(=O)[C@H]1CNCC[C@@H]1S(=O)(=O)C1(C(N)=O)CCC1	0.000
NC(=O)[C@H]1CNCC[C@H]1S(=O)(=O)C1(C(N)=O)CCC1	0.160

**C7H9NO2**

isomer	ΔH relative to the lowest isomer listed (eV)
CC#CCC(=O)/N=C\OC	0.166
CC#CCC(=O)/N=C/OC	0.000